**Conformers (computed, isolated molecules, atoms numbered as in the SMILES, hydrogens last, ±0.004 eV)**

CC(C)(C)C[C@H](N)CN

{"conformer": "1", "shape": "C1-C2-C5-C6 -165°; C2-C5-C6-N7 -62°; C5-C6-N7-H22 -164°; C5-C6-C8-N9 -178°; C6-C8-N9-H26 -169°", "energy_above_the_lowest_ev": 0.000}
{"conformer": "2", "shape": "C1-C2-C5-C6 174°; C2-C5-C6-N7 -95°; C5-C6-N7-H22 49°; C5-C6-C8-N9 56°; C6-C8-N9-H26 173°", "energy_above_the_lowest_ev": 0.037}
{"conformer": "3", "shape": "C1-C2-C5-C6 78°; C2-C5-C6-N7 -62°; C5-C6-N7-H22 -180°; C5-C6-C8-N9 178°; C6-C8-N9-H26 -83°", "energy_above_the_lowest_ev": 0.051}
{"conformer": "4", "shape": "C1-C2-C5-C6 74°; C2-C5-C6-N7 -66°; C5-C6-N7-H22 -42°; C5-C6-C8-N9 -176°; C6-C8-N9-H26 -46°", "energy_above_the_lowest_ev": 0.059}
{"conformer": "5", "shape": "C1-C2-C5-C6 173°; C2-C5-C6-N7 -92°; C5-C6-N7-H22 58°; C5-C6-C8-N9 -69°; C6-C8-N9-H26 63°", "energy_above_the_lowest_ev": 0.065}

CC(C)(C)C[C@H](N)S

{"conformer": "1", "shape": "C1-C2-C5-C6 -163°; C2-C5-C6-N7 -61°; C5-C6-N7-H21 -57°; C5-C6-S8-H23 55°", "energy_above_the_lowest_ev": 0.000}
{"conformer": "2", "shape": "C1-C2-C5-C6 -44°; C2-C5-C6-N7 -63°; C5-C6-N7-H21 -61°; C5-C6-S8-H23 -176°", "energy_above_the_lowest_ev": 0.004}
{"conformer": "3", "shape": "C1-C2-C5-C6 175°; C2-C5-C6-N7 -151°; C5-C6-N7-H21 -61°; C5-C6-S8-H23 -178°", "energy_above_the_lowest_ev": 0.050}
{"conformer": "4", "shape": "C1-C2-C5-C6 -70°; C2-C5-C6-N7 -88°; C5-C6-N7-H21 -60°; C5-C6-S8-H23 173°", "energy_above_the_lowest_ev": 0.083}
{"conformer": "5", "shape": "C1-C2-C5-C6 79°; C2-C5-C6-N7 -67°; C5-C6-N7-H21 -173°; C5-C6-S8-H23 64°", "energy_above_the_lowest_ev": 0.090}

CC(C)(C)C[C@H](N)S(C)(=O)=O

{"conformer": "1", "shape": "C1-C2-C5-C6 -177°; C2-C5-C6-N7 -79°; C5-C6-N7-H24 -175°; C5-C6-S8-C9 -69°", "energy_above_the_lowest_ev": 0.000}
{"conformer": "2", "shape": "C1-C2-C5-C6 -68°; C2-C5-C6-N7 -95°; C5-C6-N7-H24 54°; C5-C6-S8-C9 60°", "energy_above_the_lowest_ev": 0.003}
{"conformer": "3", "shape": "C1-C2-C5-C6 53°; C2-C5-C6-N7 -94°; C5-C6-N7-H24 65°; C5-C6-S8-C9 -175°", "energy_above_the_lowest_ev": 0.025}
{"conformer": "4", "shape": "C1-C2-C5-C6 -48°; C2-C5-C6-N7 -69°; C5-C6-N7-H24 -43°; C5-C6-S8-C9 -175°", "energy_above_the_lowest_ev": 0.058}
{"conformer": "5", "shape": "C1-C2-C5-C6 37°; C2-C5-C6-N7 -164°; C5-C6-N7-H24 -170°; C5-C6-S8-C9 47°", "energy_above_the_lowest_ev": 0.121}

CC(C)[C@H](N)CBr

{"conformer": "1", "shape": "C1-C2-C4-N5 178°; C2-C4-N5-H16 -62°; C2-C4-C6-Br7 61°", "energy_above_the_lowest_ev": 0.000}
{"conformer": "2", "shape": "C1-C2-C4-N5 -178°; C2-C4-N5-H16 -175°; C2-C4-C6-Br7 -176°", "energy_above_the_lowest_ev": 0.003}
{"conformer": "3", "shape": "C1-C2-C4-N5 -168°; C2-C4-N5-H16 180°; C2-C4-C6-Br7 -171°", "energy_above_the_lowest_ev": 0.004}
{"conformer": "4", "shape": "C1-C2-C4-N5 -59°; C2-C4-N5-H16 68°; C2-C4-C6-Br7 -56°", "energy_above_the_lowest_ev": 0.041}
{"conformer": "5", "shape": "C1-C2-C4-N5 62°; C2-C4-N5-H16 64°; C2-C4-C6-Br7 -163°", "energy_above_the_lowest_ev": 0.113}

CC(C)[C@H](N)CC(C)(C)C

{"conformer": "1", "shape": "C1-C2-C4-N5 63°; C2-C4-N5-H19 -173°; C2-C4-C6-C7 -145°; C4-C6-C7-C8 68°", "energy_above_the_lowest_ev": 0.000}
{"conformer": "2", "shape": "C1-C2-C4-N5 -47°; C2-C4-N5-H19 -173°; C2-C4-C6-C7 -143°; C4-C6-C7-C8 68°", "energy_above_the_lowest_ev": 0.004}
{"conformer": "3", "shape": "C1-C2-C4-N5 -164°; C2-C4-N5-H19 47°; C2-C4-C6-C7 -158°; C4-C6-C7-C8 174°", "energy_above_the_lowest_ev": 0.027}
{"conformer": "4", "shape": "C1-C2-C4-N5 63°; C2-C4-N5-H19 -176°; C2-C4-C6-C7 -64°; C4-C6-C7-C8 82°", "energy_above_the_lowest_ev": 0.062}
{"conformer": "5", "shape": "C1-C2-C4-N5 -56°; C2-C4-N5-H19 62°; C2-C4-C6-C7 -177°; C4-C6-C7-C8 41°", "energy_above_the_lowest_ev": 0.079}

CC(C)[C@H](N)CCC#N

{"conformer": "1", "shape": "C1-C2-C4-N5 -180°; C2-C4-N5-H18 70°; C2-C4-C6-C7 -176°; C4-C6-C7-C8 63°", "energy_above_the_lowest_ev": 0.000}
{"conformer": "2", "shape": "C1-C2-C4-N5 -62°; C2-C4-N5-H18 61°; C2-C4-C6-C7 -168°; C4-C6-C7-C8 -178°", "energy_above_the_lowest_ev": 0.001}
{"conformer": "3", "shape": "C1-C2-C4-N5 177°; C2-C4-N5-H18 165°; C2-C4-C6-C7 173°; C4-C6-C7-C8 55°", "energy_above_the_lowest_ev": 0.030}
{"conformer": "4", "shape": "C1-C2-C4-N5 62°; C2-C4-N5-H18 161°; C2-C4-C6-C7 179°; C4-C6-C7-C8 56°", "energy_above_the_lowest_ev": 0.031}
{"conformer": "5", "shape": "C1-C2-C4-N5 -60°; C2-C4-N5-H18 -176°; C2-C4-C6-C7 -56°; C4-C6-C7-C8 -56°", "energy_above_the_lowest_ev": 0.033}